Reaction enthalpies from bond strengths (computed, isolated molecules, 298.15 K, bond dissociation enthalpies in kcal/mol, machine-learned potential, ±0.6 kcal/mol)

Nc1ccc(N2C(=O)CC(=O)NC2=O)cc1 + Br → O=C1CC(=O)N(Br)C(=O)N1 + Nc1ccccc1: ΔH 29.4 kcal/mol
  broken: N-C in Nc1ccc(N2C(=O)CC(=O)NC2=O)cc1 116.4, Br-H in Br 87.2
  formed: N-Br in O=C1CC(=O)N(Br)C(=O)N1 60.6, C-H in Nc1ccccc1 113.6